**Proton affinities (calculated, gas phase, 298.15 K, from a machine-learned potential, ±0.5 kcal/mol)**

NCCCCCC(F)(F)F:

ion formed	atom	proton affinity (kcal/mol)
[NH3+]CCCCCC(F)(F)F	N	220.9

NCCCCCC1CC1:

ion formed	atom	proton affinity (kcal/mol)
[NH3+]CCCCCC1CC1	N	224.2

NCCCCCC=O:

ion formed	atom	proton affinity (kcal/mol)
[NH3+]CCCCCC=O	N	234.7

NCCCCCCN:

ion formed	atom	proton affinity (kcal/mol)
NCCCCCC[NH3+]	N	237.4

NCCCCCCc1ccccc1:

ion formed	atom	proton affinity (kcal/mol)
[NH3+]CCCCCCc1ccccc1	N	232.8

NCCCCCN[N+](=O)[O-]:

ion formed	atom	proton affinity (kcal/mol)
[NH3+]CCCCCN[N+](=O)[O-]	N	229.3